Calculated reaction enthalpies from bond strengths (gas phase, 298.15 K, bond dissociation enthalpies in kJ/mol, machine-learned potential, ±2 kJ/mol)

CSc1cc(OC(C)=O)[nH]n1 + methane (C) -> ethane (CC) + CSc1cc(OC=O)[nH]n1
Broken: C-C in CSc1cc(OC(C)=O)[nH]n1 403.5, C-H in methane (C) 438.0
Formed: C-C in ethane (CC) 376.5, C-H in CSc1cc(OC=O)[nH]n1 419.8
ΔH = 841.5 - 796.3 = 45.2 kJ/mol

Cc1cc(C(C)C)n[nH]1 + hydrogen ([H][H]) -> methane (C) + CCc1cc(C)[nH]n1
Broken: C-C in Cc1cc(C(C)C)n[nH]1 328.2, H-H in hydrogen ([H][H]) 435.4
Formed: C-H in methane (C) 438.0, C-H in CCc1cc(C)[nH]n1 372.1
ΔH = 763.6 - 810.1 = -46.5 kJ/mol